**Bond dissociation enthalpies of Nc1ccc(-c2ccccc2)nc1 (computed, gas phase, 298.15 K, ±0.6 kcal/mol)**

bond,radicals formed,bond dissociation enthalpy (kcal/mol)
C-C,Nc1cc[c]nc1 + phenyl radical ([c]1ccccc1),115.0
C-H,Nc1ccc(-c2[c]cccc2)nc1 + hydrogen atom ([H]),114.0
C-H,Nc1ccc(-c2cc[c]cc2)nc1 + hydrogen atom ([H]),112.8
C-H,Nc1[c]cc(-c2ccccc2)nc1 + hydrogen atom ([H]),112.5
C-H,Nc1ccc(-c2c[c]ccc2)nc1 + hydrogen atom ([H]),112.4
C-H,Nc1c[c]c(-c2ccccc2)nc1 + hydrogen atom ([H]),111.3
C-H,Nc1[c]nc(-c2ccccc2)cc1 + hydrogen atom ([H]),105.9
C-N,amino radical ([NH2]) + [c]1ccc(-c2ccccc2)nc1,104.6
N-H,[NH]c1ccc(-c2ccccc2)nc1 + hydrogen atom ([H]),89.4